**Conformers (computed, isolated molecules, atoms numbered as in the SMILES, hydrogens last, from a machine-learned potential, ±0.4 kJ/mol)**

**CO[C@H]1N(C)C[C@]1(NC(C)=O)Oc1nccnn1**

conformer: shape | ΔE (kJ/mol)
- 1: C1-O2-C3-N4 67°; C6-C7-N8-C9 -53°; C7-N8-C9-C10 -178°; C6-C7-O12-C13 -166°; C7-O12-C13-N14 -176° | 0.00
- 2: C1-O2-C3-N4 65°; C6-C7-N8-C9 -52°; C7-N8-C9-C10 177°; C6-C7-O12-C13 -165°; C7-O12-C13-N14 4° | 5.51
- 3: C1-O2-C3-N4 129°; C6-C7-N8-C9 -46°; C7-N8-C9-C10 176°; C6-C7-O12-C13 -164°; C7-O12-C13-N14 -177° | 6.97
- 4: C1-O2-C3-N4 -23°; C6-C7-N8-C9 -55°; C7-N8-C9-C10 -175°; C6-C7-O12-C13 -163°; C7-O12-C13-N14 -1° | 9.00

**CC(=O)c1cccc(NC(=O)N[C@@H]2CCC[C@H](P(C)C)CCC2)c1**

- 1: C1-C2-C4-C5 -179°; C7-C8-N9-C10 161°; C8-N9-C10-O11 4°; N9-C10-N12-C13 -172°; C10-N12-C13-C14 -158° | 0.00
- 2: C1-C2-C4-C5 -1°; C7-C8-N9-C10 20°; C8-N9-C10-O11 -4°; N9-C10-N12-C13 170°; C10-N12-C13-C14 -77° | 2.85
- 3: C1-C2-C4-C5 -1°; C7-C8-N9-C10 11°; C8-N9-C10-O11 -3°; N9-C10-N12-C13 170°; C10-N12-C13-C14 -78° | 7.13
- 4: C1-C2-C4-C5 0°; C7-C8-N9-C10 15°; C8-N9-C10-O11 -1°; N9-C10-N12-C13 171°; C10-N12-C13-C14 -75° | 9.74
- 5: C1-C2-C4-C5 -4°; C7-C8-N9-C10 -144°; C8-N9-C10-O11 -179°; N9-C10-N12-C13 174°; C10-N12-C13-C14 -74° | 10.60